Electron affinities of radicals (calculated, isolated molecules, 298.15 K, ±0.5 kcal/mol)

{"radical": "CSCC([O])CN(C)C", "anion": "CSCC([O-])CN(C)C", "electron_affinity_kcal_per_mol": 50.3}